Computed isomers of C14H17N2P (isolated molecules, 298.15 K, from a machine-learned potential, ±0.7 kcal/mol):

isomer: enthalpy above the lowest of these (kcal/mol)
- CP(C)c1cccc(CNc2ccccn2)c1: 0.0
- CN(c1ccccn1)c1ccccc1P(C)C: 4.1
- CP(C)c1cccc(NCc2cccnc2)c1: 6.4
- C[C@@H](C[P@@](C)c1cnccn1)c1ccccc1: 7.2